Enthalpies of homolysis, computed (gas phase, 298.15 K, from a machine-learned potential, ±0.02 eV)

**CCC1CCC(=O)C(C(C)=O)C1**

| bond | radicals formed | enthalpy of homolysis (eV) |
| --- | --- | --- |
| C-C | CCC1C[CH]C(=O)CC1 + C[C]=O | 3.201 |
| C-C | CCC1CCC(=O)C([C]=O)C1 + [CH3] | 3.681 |
| C-H | CCC1CCC(=O)[C](C(C)=O)C1 + [H] | 3.795 |
| C-C | [CH2]C + CC(=O)C1C[CH]CCC1=O | 3.821 |
| C-C | [CH3] + [CH2]C1CCC(=O)C(C(C)=O)C1 | 3.884 |
| C-H | CCC1C[CH]C(=O)C(C(C)=O)C1 + [H] | 3.923 |
| C-H | [CH2]C(=O)C1CC(CC)CCC1=O + [H] | 4.195 |
| C-H | CC[C]1CCC(=O)C(C(C)=O)C1 + [H] | 4.247 |
| C-H | CCC1[CH]C(C(C)=O)C(=O)CC1 + [H] | 4.256 |
| C-H | C[CH]C1CCC(=O)C(C(C)=O)C1 + [H] | 4.288 |
| C-H | CCC1[CH]CC(=O)C(C(C)=O)C1 + [H] | 4.292 |
| C-H | [CH2]CC1CCC(=O)C(C(C)=O)C1 + [H] | 4.397 |

**COC(=O)C1CC(O)CCC1=O**

| bond | radicals formed | enthalpy of homolysis (eV) |
| --- | --- | --- |
| C-C | CO[C]=O + O=C1[CH]CC(O)CC1 | 3.687 |
| C-O | [CH3] + [O]C(=O)C1CC(O)CCC1=O | 3.891 |
| C-H | COC(=O)[C]1CC(O)CCC1=O + [H] | 4.033 |
| C-H | COC(=O)C1CC(O)C[CH]C1=O + [H] | 4.044 |
| C-H | COC(=O)C1C[C](O)CCC1=O + [H] | 4.112 |
| C-O | COC(=O)C1C[CH]CCC1=O + [OH] | 4.200 |
| C-H | COC(=O)C1[CH]C(O)CCC1=O + [H] | 4.339 |
| C-H | COC(=O)C1CC(O)[CH]CC1=O + [H] | 4.343 |
| C-H | [CH2]OC(=O)C1CC(O)CCC1=O + [H] | 4.353 |
| C-O | C[O] + O=[C]C1CC(O)CCC1=O | 4.419 |
| O-H | COC(=O)C1CC([O])CCC1=O + [H] | 4.659 |

**C[Si](C)(CO)c1cccc2cc(C=O)c(C(Cl)c3ncon3)nc12**

| bond | radicals formed | enthalpy of homolysis (eV) |
| --- | --- | --- |
| C-Cl | C[Si](C)(CO)c1cccc2cc(C=O)c([CH]c3ncon3)nc12 + [Cl] | 2.768 |
| C-Si | C[Si](C)c1cccc2cc(C=O)c(C(Cl)c3ncon3)nc12 + [CH2]O | 3.624 |
| C-C | C[Si](C)(CO)c1cccc2cc(C=O)[c]nc12 + Cl[CH]c1ncon1 | 3.702 |
| C-H | C[Si](C)(CO)c1cccc2cc(C=O)c([C](Cl)c3ncon3)nc12 + [H] | 3.754 |
| C-O | [CH2][Si](C)(C)c1cccc2cc(C=O)c(C(Cl)c3ncon3)nc12 + [OH] | 3.791 |
| C-H | C[Si](C)([CH]O)c1cccc2cc(C=O)c(C(Cl)c3ncon3)nc12 + [H] | 3.900 |
| C-H | C[Si](C)(CO)c1cccc2cc([C]=O)c(C(Cl)c3ncon3)nc12 + [H] | 3.933 |
| C-Si | [CH3] + C[Si](CO)c1cccc2cc(C=O)c(C(Cl)c3ncon3)nc12 | 3.975 |
| O-H | C[Si](C)(C[O])c1cccc2cc(C=O)c(C(Cl)c3ncon3)nc12 + [H] | 4.102 |
| C-C | C[Si](C)(CO)c1cccc2cc(C=O)c([CH]Cl)nc12 + [c]1ncon1 | 4.120 |
| C-C | C[Si](C)(CO)c1cccc2c[c]c(C(Cl)c3ncon3)nc12 + [CH]=O | 4.232 |
| C-H | [CH2][Si](C)(CO)c1cccc2cc(C=O)c(C(Cl)c3ncon3)nc12 + [H] | 4.353 |
| C-Si | C[Si](C)CO + O=Cc1cc2ccc[c]c2nc1C(Cl)c1ncon1 | 4.768 |
| C-H | C[Si](C)(CO)c1[c]ccc2cc(C=O)c(C(Cl)c3ncon3)nc12 + [H] | 4.803 |
| C-H | C[Si](C)(CO)c1c[c]cc2cc(C=O)c(C(Cl)c3ncon3)nc12 + [H] | 4.887 |
| C-H | C[Si](C)(CO)c1cccc2[c]c(C=O)c(C(Cl)c3ncon3)nc12 + [H] | 4.894 |
| C-H | C[Si](C)(CO)c1cc[c]c2cc(C=O)c(C(Cl)c3ncon3)nc12 + [H] | 4.901 |
| C-H | C[Si](C)(CO)c1cccc2cc(C=O)c(C(Cl)c3n[c]on3)nc12 + [H] | 5.154 |